Calculated bond dissociation enthalpies (isolated molecules, 298.15 K, ±2 kJ/mol):

CC(C)(C)CC(Cl)CO

bond,radicals formed,bond dissociation enthalpy (kJ/mol)
C-C,methyl radical ([CH3]) + C[C](C)CC(Cl)CO,357.4
C-C,tert-butyl radical (C[C](C)C) + [CH2]C(Cl)CO,353.6
C-C,[CH2]C(C)(C)C + OC[CH]Cl,370.4
C-Cl,CC(C)(C)C[CH]CO + chlorine atom ([Cl]),355.0
C-C,CC(C)(C)C[CH]Cl + [CH2]O,353.5
C-O,[CH2]C(Cl)CC(C)(C)C + hydroxyl radical ([OH]),397.0
C-H,[CH2]C(C)(C)CC(Cl)CO + hydrogen atom ([H]),426.0
C-H,CC(C)(C)[CH]C(Cl)CO + hydrogen atom ([H]),405.3
C-H,CC(C)(C)C[C](Cl)CO + hydrogen atom ([H]),400.1
C-H,CC(C)(C)CC(Cl)[CH]O + hydrogen atom ([H]),395.5
O-H,CC(C)(C)CC(Cl)C[O] + hydrogen atom ([H]),444.7

CN(C)CC(O)CP(=O)(O)O

bond,radicals formed,bond dissociation enthalpy (kJ/mol)
C-N,methyl radical ([CH3]) + C[N]CC(O)CP(=O)(O)O,328.7
C-N,C[N]C + [CH2]C(O)CP(=O)(O)O,363.6
C-C,[CH2]N(C)C + O=P(O)(O)C[CH]O,350.6
C-O,CN(C)C[CH]CP(=O)(O)O + hydroxyl radical ([OH]),397.4
C-C,CN(C)C[CH]O + [CH2]P(=O)(O)O,388.2
C-P,[CH2]C(O)CN(C)C + O=[P](O)O,418.6
O-P,CN(C)CC(O)C[P](=O)O + hydroxyl radical ([OH]),524.2
C-H,[CH2]N(C)CC(O)CP(=O)(O)O + hydrogen atom ([H]),409.6
C-H,CN(C)[CH]C(O)CP(=O)(O)O + hydrogen atom ([H]),406.1
C-H,CN(C)C[C](O)CP(=O)(O)O + hydrogen atom ([H]),379.7
O-H,CN(C)CC([O])CP(=O)(O)O + hydrogen atom ([H]),456.3
C-H,CN(C)CC(O)[CH]P(=O)(O)O + hydrogen atom ([H]),418.8
O-H,CN(C)CC(O)CP([O])(=O)O + hydrogen atom ([H]),433.4

C=Cc1cccc(C(=O)OCO)c1

bond,radicals formed,bond dissociation enthalpy (kJ/mol)
C-C,vinyl radical ([CH]=C) + O=C(OCO)c1c[c]ccc1,486.2
C-C,C=Cc1c[c]ccc1 + O=[C]OCO,454.7
C-O,C=Cc1cccc([C]=O)c1 + [O]CO,416.7
C-O,C=Cc1cccc(C([O])=O)c1 + [CH2]O,389.3
C-O,[CH2]OC(=O)c1cccc(C=C)c1 + hydroxyl radical ([OH]),420.4
C-H,[CH]=Cc1cccc(C(=O)OCO)c1 + hydrogen atom ([H]),468.9
C-H,C=[C]c1cccc(C(=O)OCO)c1 + hydrogen atom ([H]),433.7
C-H,C=Cc1[c]ccc(C(=O)OCO)c1 + hydrogen atom ([H]),469.9
C-H,C=Cc1c[c]cc(C(=O)OCO)c1 + hydrogen atom ([H]),472.8
C-H,C=Cc1cc[c]c(C(=O)OCO)c1 + hydrogen atom ([H]),478.0
C-H,C=Cc1cccc(C(=O)O[CH]O)c1 + hydrogen atom ([H]),409.7
O-H,C=Cc1cccc(C(=O)OC[O])c1 + hydrogen atom ([H]),450.3
C-H,C=Cc1[c]c(C(=O)OCO)ccc1 + hydrogen atom ([H]),474.1